**Electron affinities of radicals (computed, isolated molecules, 298.15 K, from a machine-learned potential, ±0.5 kcal/mol)**

radical: anion | electron affinity (kcal/mol)
CC(=O)CCC(=O)[CH]O: CC(=O)CCC(=O)[CH-]O | 38.7
CC#CC(=O)C[CH]C=O: CC#CC(=O)C[CH-]C=O | 46.4
C#CC(=O)C[CH]C=O: C#CC(=O)C[CH-]C=O | 47.8
C=C[CH]C(=O)CCC=O: C=C[CH-]C(=O)CCC=O | 48.2
C=C(C)C(=O)C[CH]C=O: C=C(C)C(=O)C[CH-]C=O | 52.7
C=C(C)C(=O)[CH]CC=O: C=C(C)C(=O)[CH-]CC=O | 53.2
C=CC(=O)C[CH]C=O: C=CC(=O)C[CH-]C=O | 53.6
C=CCC(=O)[CH]CC=O: C=CCC(=O)[CH-]CC=O | 54.4
C=CCC(=O)C[CH]C=O: C=CCC(=O)C[CH-]C=O | 54.7
CC#CC(=O)[CH]CC=O: CC#CC(=O)[CH-]CC=O | 54.9
C#C[CH]C(=O)CCC=O: C#C[CH-]C(=O)CCC=O | 54.9
C=CC(=O)[CH]CC=O: C=CC(=O)[CH-]CC=O | 55.2
CC(=O)CCC(=O)C[O]: CC(=O)CCC(=O)C[O-] | 55.3
C#CCC(=O)[CH]CC=O: C#CCC(=O)[CH-]CC=O | 55.6
C#CCC(=O)C[CH]C=O: C#CCC(=O)C[CH-]C=O | 56.1
C#CC(=O)[CH]CC=O: C#CC(=O)[CH-]CC=O | 58.7
CC(=O)C[CH]C(=O)CO: CC(=O)C[CH-]C(=O)CO | 58.7
[CH2]C(=O)CCC(=O)CO: [CH2-]C(=O)CCC(=O)CO | 58.9
CC(=O)[CH]CC(=O)CO: CC(=O)[CH-]CC(=O)CO | 61.3
[C]#CCC(=O)CCC=O: [C-]#CCC(=O)CCC=O | 78.9
[C]#CC(=O)CCC=O: [C-]#CC(=O)CCC=O | 89.4
N#CC(=O)[CH]C(=O)O: N#CC(=O)[CH-]C(=O)O | 96.4
N#CC(=O)CC([O])=O: N#CC(=O)CC(=O)[O-] | 101.2